# Reaction enthalpies from bond strengths, calculated (gas phase, 298.15 K, bond dissociation enthalpies in kJ/mol, machine-learned potential, ±2 kJ/mol)

Cc1cc2ccc(-c3ccccc3)cc2o1 + chlorine, ClCl → chloromethane, CCl + Clc1cc2ccc(-c3ccccc3)cc2o1
Broken: C-C in Cc1cc2ccc(-c3ccccc3)cc2o1 474.6, Cl-Cl in chlorine, ClCl 242.0
Formed: C-Cl in chloromethane, CCl 349.7, C-Cl in Clc1cc2ccc(-c3ccccc3)cc2o1 423.7
ΔH = 716.6 - 773.4 = -56.8 kJ/mol

CC(=O)OOCF + methane, C → COOC(C)=O + fluoromethane, CF
Broken: O-C in CC(=O)OOCF 343.8, C-H in methane, C 438.0
Formed: O-C in COOC(C)=O 309.3, C-H in fluoromethane, CF 422.7
ΔH = 781.8 - 732.0 = 49.8 kJ/mol

FC(F)c1ccncc1 + chloromethane, CCl → CC(F)F + Clc1ccncc1
Broken: C-C in FC(F)c1ccncc1 436.3, C-Cl in chloromethane, CCl 349.7
Formed: C-C in CC(F)F 406.2, C-Cl in Clc1ccncc1 401.6
ΔH = 786.0 - 807.8 = -21.8 kJ/mol